# Heats of reaction (calculated, gas phase, 298.15 K, machine-learned potential, ±0.5 kcal/mol)

reaction	type	reaction enthalpy (kcal/mol)	Gibbs energy of reaction (kcal/mol)
CC(O)(C#N)CCl + O -> CC(O)(C#N)CO + Cl	exchange of chlorine for hydroxyl	3.0	3.6